Calculated reaction thermochemistry (isolated molecules, 298.15 K, machine-learned potential, ±0.6 kcal/mol):

reaction	reaction enthalpy (kcal/mol)
COOCCCC(N)=O + C -> CCC(N)=O + CCOOC	4.1